Bond lengths and angles (calculated, isolated molecules, atoms numbered as in the SMILES, hydrogens last):

CC(C)/C=C/N(C)CS

bond,length (Å)
C1-C2,1.528
C2-C3,1.527
C2-C4,1.501
C4=C5,1.340
C5-N6,1.392
N6-C7,1.451
N6-C8,1.427
C8-S9,1.845

angle,value (degrees)
C1-C2-C3,110.3
C1-C2-C4,110.8
C3-C2-C4,110.8
C2-C4-C5,122.9
C4-C5-N6,127.9
C5-N6-C7,116.0
C5-N6-C8,117.7
C7-N6-C8,115.1
N6-C8-S9,116.2

CC(C)/C=C\N(C)CS

bond,length (Å)
C1-C2,1.530
C2-C3,1.527
C2-C4,1.499
C4=C5,1.338
C5-N6,1.412
N6-C7,1.455
N6-C8,1.438
C8-S9,1.844

angle,value (degrees)
C1-C2-C3,110.0
C1-C2-C4,111.3
C3-C2-C4,109.8
C2-C4-C5,127.6
C4-C5-N6,126.5
C5-N6-C7,112.8
C5-N6-C8,115.8
C7-N6-C8,112.9
N6-C8-S9,116.2

CC(C)/C=C/N(C)Cc1ccc(N)cc1

bond,length (Å)
C1-C2,1.528
C2-C3,1.528
C2-C4,1.501
C4=C5,1.341
C5-N6,1.389
N6-C7,1.445
N6-C8,1.460
C8-C9,1.509
C9:C10,1.392
C10:C11,1.390
C11:C12,1.394
C12-N13,1.398
C12:C14,1.397
C14:C15,1.387
C15:C9,1.396

angle,value (degrees)
C1-C2-C3,110.2
C1-C2-C4,110.7
C3-C2-C4,111.1
C2-C4-C5,122.9
C4-C5-N6,127.5
C5-N6-C7,116.3
C5-N6-C8,115.5
C7-N6-C8,114.4
N6-C8-C9,114.3
C8-C9-C10,121.0
C8-C9-C15,121.2
C10-C9-C15,117.8
C9-C10-C11,121.5
C10-C11-C12,120.3

CC(C)/C=C\N(C)Cc1ccc(N)cc1

bond,length (Å)
C1-C2,1.529
C2-C3,1.528
C2-C4,1.499
C4=C5,1.338
C5-N6,1.411
N6-C7,1.452
N6-C8,1.461
C8-C9,1.507
C9:C10,1.391
C10:C11,1.390
C11:C12,1.394
C12-N13,1.399
C12:C14,1.397
C14:C15,1.387
C15:C9,1.395

angle,value (degrees)
C1-C2-C3,110.0
C1-C2-C4,111.2
C3-C2-C4,109.8
C2-C4-C5,126.8
C4-C5-N6,125.6
C5-N6-C7,112.6
C5-N6-C8,115.0
C7-N6-C8,111.4
N6-C8-C9,112.4
C8-C9-C10,121.0
C8-C9-C15,120.9
C10-C9-C15,118.0
C9-C10-C11,121.4
C10-C11-C12,120.3

CC(C)CN(C)/C=C/C#N

bond,length (Å)
C1-C2,1.523
C2-C3,1.522
C2-C4,1.529
C4-N5,1.451
N5-C6,1.444
N5-C7,1.352
C7=C8,1.356
C8-C9,1.419
C9#N10,1.161

angle,value (degrees)
C1-C2-C3,111.3
C1-C2-C4,109.1
C3-C2-C4,111.4
C2-C4-N5,114.5
C4-N5-C6,118.0
C4-N5-C7,120.3
C6-N5-C7,119.0
N5-C7-C8,126.2
C7-C8-C9,119.8
C8-C9-N10,179.3

CC(C)CN(C)/C=C\C#N

bond,length (Å)
C1-C2,1.523
C2-C3,1.522
C2-C4,1.529
C4-N5,1.451
N5-C6,1.449
N5-C7,1.350
C7=C8,1.359
C8-C9,1.419
C9#N10,1.161

angle,value (degrees)
C1-C2-C3,111.3
C1-C2-C4,109.2
C3-C2-C4,111.3
C2-C4-N5,114.3
C4-N5-C6,117.0
C4-N5-C7,119.6
C6-N5-C7,121.7
N5-C7-C8,130.7
C7-C8-C9,127.2
C8-C9-N10,177.4